# Calculated bond dissociation enthalpies of O=C(c1ccc(C(F)(F)F)cc1)C1CO1 (gas phase, 298.15 K, ±0.03 eV)

bond	radicals formed	bond dissociation enthalpy (eV)
C-F	O=C(c1ccc([C](F)F)cc1)C1CO1 + [F] (fluorine atom)	5.061
C-H	O=C(c1c[c]c(C(F)(F)F)cc1)C1CO1 + [H] (hydrogen atom)	4.959
C-H	O=C(c1[c]cc(C(F)(F)F)cc1)C1CO1 + [H] (hydrogen atom)	4.847
C-C	O=C(c1cc[c]cc1)C1CO1 + F[C](F)F	4.753
C-H	O=C(c1ccc(C(F)(F)F)cc1)C1[CH]O1 + [H] (hydrogen atom)	4.505
C-C	O=[C]C1CO1 + FC(F)(F)c1cc[c]cc1	4.195
C-H	O=C([C]1CO1)c1ccc(C(F)(F)F)cc1 + [H] (hydrogen atom)	4.094
C-C	O=[C]c1ccc(C(F)(F)F)cc1 + [CH]1CO1	3.768